**Enthalpies of isomers, computed (gas phase, 298.15 K)**

C12H11FO (±0.6 kcal/mol)

isomer,enthalpy above the lowest of these (kcal/mol)
Cc1ccc(-c2ccc(CF)o2)cc1,2.5
CCc1ccc(-c2ccc(F)cc2)o1,0.0

C14H22N2O2 (±0.3 kcal/mol)

isomer,enthalpy above the lowest of these (kcal/mol)
CC(C)(C)[C@H]1CC[C@]2(COc3cnno3)C[C@H]2C1,31.8
CC(C)(C)[C@H]1CC[C@@]2(COc3cnno3)C[C@H]2C1,0.0
CC(C)(C)[C@H]1CC[C@]2(COc3cnno3)C[C@@H]2C1,0.4

C10H13FN4O2S3 (±0.3 kcal/mol)

isomer,enthalpy above the lowest of these (kcal/mol)
O=[N+]([O-])[C@H]1SCC[C@H]2C[C@H](Cc3nnsn3)SC[C@@]21F,0.2
O=[N+]([O-])[C@H]1SCC[C@H]2C[C@@H](Cc3nnsn3)SC[C@]21F,3.6
O=[N+]([O-])[C@H]1SCC[C@H]2C[C@H](Cc3nnsn3)SC[C@]21F,0.0
O=[N+]([O-])[C@H]1SCC[C@H]2C[C@@H](Cc3nnsn3)SC[C@@]21F,0.4

C11H11NO (±0.2 kcal/mol)

isomer,enthalpy above the lowest of these (kcal/mol)
Cc1ccc([C@H](O)/C=C/C#N)cc1,0.0
Cc1ccc([C@H](O)/C=C\C#N)cc1,0.4

C6H12FNOS (±0.5 kcal/mol)

isomer,enthalpy above the lowest of these (kcal/mol)
CO/C(CCF)=N/CSC,0.0
CN(C)CC(=S)OCCF,9.0

C4H7BO4 (±0.19 kcal/mol)

isomer,enthalpy above the lowest of these (kcal/mol)
O=C(O)/C=C/CB(O)O,2.5
O=C(O)/C=C\CB(O)O,0.0

C13H19N3O5 (±0.3 kcal/mol)

isomer,enthalpy above the lowest of these (kcal/mol)
CCOC(=O)[C@](C)(/C=N/O)COc1nc(C)cc(OC)n1,0.0
CCOC(=O)[C@](C)(/C=N\O)COc1nc(C)cc(OC)n1,2.2

C5H12O4Si (±0.5 kcal/mol)

isomer,enthalpy above the lowest of these (kcal/mol)
CO[C@](O)(C[SiH3])CC(=O)O,0.0
COC(=O)COCOC[SiH3],32.5
CC(=O)OCOCOC[SiH3],25.2
O=C(O)CCOCOC[SiH3],19.1
CO[C@](O)([SiH3])CCC(=O)O,9.9
COCCOC(=O)OC[SiH3],25.8
O=C(OC[SiH3])OCCCO,12.1
COC(=O)C[C@H](O)[C@H](O)[SiH3],12.5